A distorted molecule, computed positions (Å), displacements from the relaxed shape (Å), forces (eV/Å, ±0.009) and work on the way back, half of force times distance (eV). Atoms in the order of the SMILES, hydrogens last

CCC(=O)N(C)CC(=O)O:

atom x y z dx dy dz Fx Fy Fz work
C1 2.77 1.04 0.59 0.00 0.00 0.00 -0.09 -0.74 0.16 0.00
C2 1.37 1.20 0.01 0.00 0.00 0.00 1.11 4.66 -0.84 0.00
C3 0.46 0.20 -0.13 -0.14 0.30 -0.17 7.35 -12.54 7.35 3.02
O4 1.06 -1.11 0.59 0.00 0.00 0.00 -1.94 4.32 -2.22 0.00
N5 -0.61 -0.15 -0.56 0.00 0.00 0.00 -6.20 2.07 -3.32 0.00
C6 -1.36 1.01 -1.02 0.00 0.00 0.00 -1.57 0.19 -0.95 0.00
C7 -1.32 -1.42 -0.59 0.00 0.00 0.00 0.43 -0.52 0.11 0.00
C8 -2.03 -1.73 0.72 0.00 0.00 0.00 0.41 0.01 0.81 0.00
O9 -3.23 -1.80 0.81 0.00 0.00 0.00 -0.07 0.01 -0.24 0.00
O10 -1.23 -1.92 1.77 0.00 0.00 0.00 -0.75 -0.08 -0.27 0.00
H11 3.30 1.98 0.56 0.00 0.00 0.00 -0.18 0.10 -0.10 0.00
H12 2.72 0.70 1.63 0.00 0.00 0.00 -0.05 -0.04 -0.09 0.00
H13 3.34 0.30 0.03 0.00 0.00 0.00 -0.07 -0.01 0.03 0.00
H14 1.42 1.56 -1.01 0.00 0.00 0.00 0.46 0.92 -0.15 0.00
H15 0.81 1.94 0.58 0.00 0.00 0.00 0.29 0.72 0.00 0.00
H16 -2.20 1.21 -0.36 0.00 0.00 0.00 0.00 -0.04 0.01 0.00
H17 -1.74 0.82 -2.02 0.00 0.00 0.00 -0.07 0.11 -0.02 0.00
H18 -0.72 1.88 -1.06 0.00 0.00 0.00 0.04 0.04 0.01 0.00
H19 -0.60 -2.22 -0.80 0.00 0.00 0.00 0.10 0.16 0.08 0.00
H20 -2.06 -1.38 -1.38 0.00 0.00 0.00 0.02 0.23 0.01 0.00
H21 -0.30 -1.80 1.48 0.00 0.00 0.00 0.80 0.42 -0.37 0.00

Sum of the work: 3.02 eV. Energy above the relaxed shape: 3.76 eV